# Tautomeric equilibria, calculated (gas phase, 298.15 K, ±0.5 kcal/mol)

tautomer A: tautomer B; ΔH (A to B) (kcal/mol); ΔG (A to B) (kcal/mol)
- C#CCC(=CC=C(C)O)C1CC1: C#CCC(=CCC(C)=O)C1CC1; -5.8; -6.1
- C#CCC(C=CC(=C)O)C1CC1: C#CCC(=CCC(C)=O)C1CC1; -8.7; -9.2
- C#CCC(=CCC(=C)O)C1CC1: C#CCC(=CCC(C)=O)C1CC1; -10.8; -11.6
- C#CCC(C=CC(C)=O)C1CC1: C#CCC(=CCC(C)=O)C1CC1; 2.2; 1.9
- C#CCC=C(C(=N)O)C1CC1: C#CCC=C(C(N)=O)C1CC1; -11.4; -11.7
- C=C(O)C(=C)C1CC1: C=C(C(C)=O)C1CC1; -10.5; -11.1
- C=C(C)C(C=C1C=CC(=N)C=C1)C1CC1: C=C(C)C(=Cc1ccc(N)cc1)C1CC1; -20.3; -19.7